Molecules relaxed and distorted, calculated positions (Å). Atoms in the order of the SMILES, hydrogens last

C=Cc1cc(C(=O)OC)n[nH]1:

Relaxed:
| atom | x (Å) | y (Å) | z (Å) |
| --- | --- | --- | --- |
| C1 | 2.217 | -2.181 | 2.714 |
| C2 | 1.649 | -0.996 | 2.475 |
| C3 | 0.904 | -0.639 | 1.279 |
| C4 | 0.276 | 0.541 | 0.938 |
| C5 | -0.277 | 0.301 | -0.334 |
| C6 | -1.058 | 1.273 | -1.121 |
| O7 | -1.292 | 2.392 | -0.731 |
| O8 | -1.471 | 0.783 | -2.292 |
| C9 | -2.235 | 1.708 | -3.073 |
| N10 | -0.018 | -0.933 | -0.763 |
| N11 | 0.694 | -1.477 | 0.227 |
| H12 | 2.753 | -2.360 | 3.634 |
| H13 | 2.168 | -3.002 | 2.013 |
| H14 | 1.726 | -0.206 | 3.211 |
| H15 | 0.217 | 1.446 | 1.514 |
| H16 | -1.642 | 2.588 | -3.305 |
| H17 | -2.495 | 1.171 | -3.978 |
| H18 | -3.127 | 2.011 | -2.534 |
| H19 | 1.012 | -2.423 | 0.126 |

962.0 kJ/mol higher:
| atom | x (Å) | y (Å) | z (Å) |
| --- | --- | --- | --- |
| C1 | 2.357 | -2.328 | 2.600 |
| C2 | 1.595 | -1.072 | 2.392 |
| C3 | 0.682 | -0.591 | 1.525 |
| C4 | 0.358 | 0.566 | 0.941 |
| C5 | -0.318 | 0.375 | -0.247 |
| C6 | -1.097 | 1.138 | -1.243 |
| O7 | -1.200 | 2.420 | -0.726 |
| O8 | -1.537 | 0.957 | -2.326 |
| C9 | -2.095 | 1.653 | -3.024 |
| N10 | -0.037 | -0.953 | -0.786 |
| N11 | 0.587 | -1.472 | 0.211 |
| H12 | 2.659 | -2.298 | 3.712 |
| H13 | 2.312 | -2.946 | 1.791 |
| H14 | 1.576 | -0.239 | 3.061 |
| H15 | 0.029 | 1.479 | 1.606 |
| H16 | -1.865 | 2.583 | -3.112 |
| H17 | -2.674 | 1.113 | -4.175 |
| H18 | -3.004 | 2.069 | -2.652 |
| H19 | 0.865 | -2.496 | 0.028 |

O=C(/C=C/S)Cc1ccc(C(F)(F)F)cc1:

701.5 kJ/mol higher:
| atom | x (Å) | y (Å) | z (Å) |
| --- | --- | --- | --- |
| O1 | 3.163 | 0.165 | -1.770 |
| C2 | 2.493 | -0.391 | -0.874 |
| C3 | 2.858 | -0.175 | 0.570 |
| C4 | 3.612 | 0.538 | 0.994 |
| S5 | 4.068 | 0.798 | 2.714 |
| C6 | 1.277 | -1.126 | -1.259 |
| C7 | -0.136 | -0.647 | -0.848 |
| C8 | -0.891 | -1.243 | 0.105 |
| C9 | -1.935 | -0.954 | 0.505 |
| C10 | -2.396 | 0.207 | 0.034 |
| C11 | -3.764 | 0.978 | 0.556 |
| F12 | -4.748 | 0.028 | 0.724 |
| F13 | -4.429 | 1.789 | -0.421 |
| F14 | -3.636 | 1.581 | 1.680 |
| C15 | -1.765 | 1.124 | -0.925 |
| C16 | -0.426 | 0.630 | -1.237 |
| H17 | 2.053 | -0.766 | 1.161 |
| H18 | 4.165 | 1.068 | 0.240 |
| H19 | 2.985 | 0.306 | 3.176 |
| H20 | 1.209 | -1.346 | -2.475 |
| H21 | 1.397 | -2.136 | -1.026 |
| H22 | -0.662 | -2.405 | 0.364 |
| H23 | -2.739 | -1.406 | 1.132 |
| H24 | -2.091 | 2.080 | -1.219 |
| H25 | 0.193 | 1.155 | -1.928 |

Relaxed:
| atom | x (Å) | y (Å) | z (Å) |
| --- | --- | --- | --- |
| O1 | 3.123 | 0.250 | -1.747 |
| C2 | 2.419 | -0.305 | -0.926 |
| C3 | 2.616 | -0.152 | 0.531 |
| C4 | 3.645 | 0.575 | 0.987 |
| S5 | 4.086 | 0.887 | 2.632 |
| C6 | 1.266 | -1.199 | -1.352 |
| C7 | -0.053 | -0.662 | -0.859 |
| C8 | -0.856 | -1.399 | 0.008 |
| C9 | -2.071 | -0.893 | 0.455 |
| C10 | -2.488 | 0.364 | 0.035 |
| C11 | -3.784 | 0.921 | 0.539 |
| F12 | -4.687 | -0.040 | 0.761 |
| F13 | -4.326 | 1.786 | -0.325 |
| F14 | -3.626 | 1.579 | 1.698 |
| C15 | -1.691 | 1.117 | -0.822 |
| C16 | -0.481 | 0.604 | -1.265 |
| H17 | 1.920 | -0.641 | 1.202 |
| H18 | 4.307 | 1.043 | 0.267 |
| H19 | 3.084 | 0.206 | 3.202 |
| H20 | 1.283 | -1.257 | -2.438 |
| H21 | 1.431 | -2.199 | -0.944 |
| H22 | -0.537 | -2.383 | 0.327 |
| H23 | -2.695 | -1.477 | 1.115 |
| H24 | -2.022 | 2.091 | -1.148 |
| H25 | 0.138 | 1.185 | -1.935 |

CP(C)[C@H]1O[C@@H]1C=O:

50.4 kJ/mol higher:
| atom | x (Å) | y (Å) | z (Å) |
| --- | --- | --- | --- |
| C1 | 1.295 | 1.368 | 0.600 |
| P2 | 0.748 | -0.269 | 1.215 |
| C3 | -0.621 | 0.271 | 2.315 |
| C4 | -0.301 | -0.805 | -0.191 |
| O5 | -1.121 | 0.141 | -0.885 |
| C6 | -0.023 | -0.442 | -1.590 |
| C7 | -0.421 | -1.409 | -2.648 |
| O8 | 0.256 | -1.651 | -3.616 |
| H9 | 0.477 | 1.925 | 0.144 |
| H10 | 1.680 | 1.931 | 1.450 |
| H11 | 2.109 | 1.254 | -0.114 |
| H12 | -1.192 | -0.597 | 2.642 |
| H13 | -1.287 | 0.971 | 1.810 |
| H14 | -0.200 | 0.748 | 3.198 |
| H15 | -0.900 | -1.950 | 0.001 |
| H16 | 0.798 | 0.222 | -1.831 |
| H17 | -1.394 | -1.901 | -2.470 |

Relaxed:
| atom | x (Å) | y (Å) | z (Å) |
| --- | --- | --- | --- |
| C1 | 1.295 | 1.368 | 0.600 |
| P2 | 0.748 | -0.269 | 1.215 |
| C3 | -0.621 | 0.271 | 2.315 |
| C4 | -0.301 | -0.805 | -0.191 |
| O5 | -1.121 | 0.141 | -0.885 |
| C6 | -0.023 | -0.442 | -1.590 |
| C7 | -0.421 | -1.409 | -2.648 |
| O8 | 0.256 | -1.651 | -3.616 |
| H9 | 0.477 | 1.925 | 0.144 |
| H10 | 1.680 | 1.931 | 1.450 |
| H11 | 2.109 | 1.254 | -0.114 |
| H12 | -1.192 | -0.597 | 2.642 |
| H13 | -1.287 | 0.971 | 1.810 |
| H14 | -0.200 | 0.748 | 3.198 |
| H15 | -0.800 | -1.759 | -0.032 |
| H16 | 0.798 | 0.222 | -1.831 |
| H17 | -1.394 | -1.901 | -2.470 |

O=N[C@H](Cc1ccco1)c1ccc(F)cc1:

Relaxed:
| atom | x (Å) | y (Å) | z (Å) |
| --- | --- | --- | --- |
| O1 | -1.210 | -2.977 | 1.867 |
| N2 | -1.341 | -1.809 | 2.138 |
| C3 | -1.161 | -0.886 | 0.966 |
| C4 | -1.126 | -1.603 | -0.380 |
| C5 | -1.008 | -0.627 | -1.490 |
| C6 | -0.052 | -0.377 | -2.419 |
| C7 | -0.512 | 0.744 | -3.185 |
| C8 | -1.709 | 1.091 | -2.658 |
| O9 | -2.031 | 0.268 | -1.620 |
| C10 | 0.083 | -0.078 | 1.237 |
| C11 | 0.053 | 1.312 | 1.174 |
| C12 | 1.211 | 2.058 | 1.360 |
| C13 | 2.392 | 1.386 | 1.618 |
| F14 | 3.514 | 2.098 | 1.800 |
| C15 | 2.458 | 0.007 | 1.694 |
| C16 | 1.292 | -0.723 | 1.498 |
| H17 | -2.026 | -0.222 | 1.024 |
| H18 | -0.275 | -2.280 | -0.417 |
| H19 | -2.028 | -2.207 | -0.493 |
| H20 | 0.868 | -0.921 | -2.538 |
| H21 | -0.018 | 1.222 | -4.012 |
| H22 | -2.430 | 1.850 | -2.895 |
| H23 | -0.880 | 1.817 | 0.966 |
| H24 | 1.207 | 3.136 | 1.309 |
| H25 | 3.401 | -0.475 | 1.902 |
| H26 | 1.329 | -1.802 | 1.555 |

41.0 kJ/mol higher:
| atom | x (Å) | y (Å) | z (Å) |
| --- | --- | --- | --- |
| O1 | -1.217 | -2.883 | 1.887 |
| N2 | -1.341 | -1.809 | 2.138 |
| C3 | -1.161 | -0.886 | 0.966 |
| C4 | -1.126 | -1.603 | -0.380 |
| C5 | -1.008 | -0.627 | -1.490 |
| C6 | -0.052 | -0.377 | -2.419 |
| C7 | -0.512 | 0.744 | -3.185 |
| C8 | -1.709 | 1.091 | -2.658 |
| O9 | -2.031 | 0.268 | -1.620 |
| C10 | 0.083 | -0.078 | 1.237 |
| C11 | 0.053 | 1.312 | 1.174 |
| C12 | 1.211 | 2.058 | 1.360 |
| C13 | 2.392 | 1.386 | 1.618 |
| F14 | 3.514 | 2.098 | 1.800 |
| C15 | 2.458 | 0.007 | 1.694 |
| C16 | 1.292 | -0.723 | 1.498 |
| H17 | -2.026 | -0.222 | 1.024 |
| H18 | -0.275 | -2.280 | -0.417 |
| H19 | -2.028 | -2.207 | -0.493 |
| H20 | 0.868 | -0.921 | -2.538 |
| H21 | -0.018 | 1.222 | -4.012 |
| H22 | -2.430 | 1.850 | -2.895 |
| H23 | -0.880 | 1.817 | 0.966 |
| H24 | 1.207 | 3.136 | 1.309 |
| H25 | 3.401 | -0.475 | 1.902 |
| H26 | 1.329 | -1.802 | 1.555 |

Nc1cccnc1O[N+](=O)[O-]:

Relaxed:
| atom | x (Å) | y (Å) | z (Å) |
| --- | --- | --- | --- |
| N1 | 1.992 | -0.043 | -0.399 |
| C2 | 0.755 | -0.251 | 0.180 |
| C3 | 0.575 | -0.459 | 1.547 |
| C4 | -0.710 | -0.588 | 2.048 |
| C5 | -1.793 | -0.510 | 1.178 |
| N6 | -1.640 | -0.317 | -0.133 |
| C7 | -0.413 | -0.196 | -0.585 |
| O8 | -0.261 | -0.056 | -1.959 |
| N9 | -0.343 | 1.340 | -2.380 |
| O10 | -0.220 | 1.453 | -3.560 |
| O11 | -0.510 | 2.152 | -1.519 |
| H12 | 2.041 | -0.265 | -1.380 |
| H13 | 2.774 | -0.402 | 0.122 |
| H14 | 1.435 | -0.510 | 2.202 |
| H15 | -0.874 | -0.745 | 3.103 |
| H16 | -2.808 | -0.605 | 1.536 |

47.7 kJ/mol higher:
| atom | x (Å) | y (Å) | z (Å) |
| --- | --- | --- | --- |
| N1 | 1.966 | -0.047 | -0.388 |
| C2 | 0.747 | -0.281 | 0.178 |
| C3 | 0.597 | -0.472 | 1.533 |
| C4 | -0.686 | -0.591 | 2.082 |
| C5 | -1.780 | -0.487 | 1.202 |
| N6 | -1.623 | -0.301 | -0.151 |
| C7 | -0.413 | -0.201 | -0.556 |
| O8 | -0.269 | -0.034 | -1.949 |
| N9 | -0.325 | 1.382 | -2.350 |
| O10 | -0.253 | 1.460 | -3.551 |
| O11 | -0.536 | 2.105 | -1.521 |
| H12 | 1.971 | -0.229 | -1.423 |
| H13 | 2.772 | -0.390 | 0.159 |
| H14 | 1.444 | -0.523 | 2.192 |
| H15 | -0.831 | -0.741 | 3.125 |
| H16 | -2.803 | -0.566 | 1.533 |

CC(=O)C[C@H](O)/C=C/C(=O)c1ccc(C#N)cc1:

Relaxed:
| atom | x (Å) | y (Å) | z (Å) |
| --- | --- | --- | --- |
| C1 | -4.474 | -1.948 | 0.249 |
| C2 | -3.642 | -0.778 | 0.688 |
| O3 | -3.411 | 0.157 | -0.054 |
| C4 | -3.117 | -0.806 | 2.110 |
| C5 | -1.840 | 0.017 | 2.307 |
| O6 | -2.041 | 1.376 | 2.002 |
| C7 | -0.699 | -0.603 | 1.555 |
| C8 | 0.068 | 0.043 | 0.674 |
| C9 | 1.158 | -0.674 | -0.029 |
| O10 | 1.251 | -1.889 | 0.002 |
| C11 | 2.161 | 0.128 | -0.801 |
| C12 | 2.973 | -0.547 | -1.715 |
| C13 | 3.928 | 0.138 | -2.445 |
| C14 | 4.087 | 1.514 | -2.252 |
| C15 | 5.079 | 2.230 | -3.002 |
| N16 | 5.880 | 2.805 | -3.608 |
| C17 | 3.290 | 2.195 | -1.333 |
| C18 | 2.324 | 1.500 | -0.616 |
| H19 | -5.236 | -2.169 | 0.997 |
| H20 | -4.932 | -1.742 | -0.712 |
| H21 | -3.833 | -2.827 | 0.172 |
| H22 | -2.960 | -1.839 | 2.423 |
| H23 | -3.904 | -0.396 | 2.747 |
| H24 | -1.588 | -0.021 | 3.370 |
| H25 | -2.460 | 1.389 | 1.131 |
| H26 | -0.490 | -1.650 | 1.750 |
| H27 | -0.110 | 1.089 | 0.472 |
| H28 | 2.840 | -1.611 | -1.836 |
| H29 | 4.553 | -0.376 | -3.159 |
| H30 | 3.428 | 3.256 | -1.186 |
| H31 | 1.718 | 2.035 | 0.100 |

183.1 kJ/mol higher:
| atom | x (Å) | y (Å) | z (Å) |
| --- | --- | --- | --- |
| C1 | -4.495 | -1.986 | 0.267 |
| C2 | -3.651 | -0.819 | 0.659 |
| O3 | -3.407 | 0.096 | -0.095 |
| C4 | -3.073 | -0.818 | 2.104 |
| C5 | -1.906 | 0.079 | 2.279 |
| O6 | -2.033 | 1.354 | 2.020 |
| C7 | -0.709 | -0.572 | 1.550 |
| C8 | -0.024 | 0.063 | 0.682 |
| C9 | 1.183 | -0.688 | -0.056 |
| O10 | 1.200 | -1.907 | -0.042 |
| C11 | 2.206 | 0.085 | -0.785 |
| C12 | 2.991 | -0.556 | -1.728 |
| C13 | 3.923 | 0.116 | -2.498 |
| C14 | 4.051 | 1.560 | -2.214 |
| C15 | 5.111 | 2.288 | -3.006 |
| N16 | 5.899 | 2.776 | -3.576 |
| C17 | 3.299 | 2.167 | -1.308 |
| C18 | 2.312 | 1.442 | -0.616 |
| H19 | -5.213 | -2.095 | 0.974 |
| H20 | -4.938 | -1.739 | -0.684 |
| H21 | -3.823 | -2.810 | 0.162 |
| H22 | -2.973 | -1.792 | 2.448 |
| H23 | -3.971 | -0.400 | 2.695 |
| H24 | -1.559 | 0.020 | 3.328 |
| H25 | -2.472 | 1.322 | 1.155 |
| H26 | -0.416 | -1.651 | 1.796 |
| H27 | -0.100 | 1.101 | 0.435 |
| H28 | 2.821 | -1.551 | -1.866 |
| H29 | 4.556 | -0.394 | -3.215 |
| H30 | 3.366 | 3.283 | -1.087 |
| H31 | 1.703 | 2.056 | 0.062 |